**Conformers (computed, gas phase, atoms numbered as in the SMILES, hydrogens last, ±0.004 eV)**

CN[C@@H]1CC[C@@H](C)[C@@]1(F)C#Cc1cccc2ccccc12

conformer: shape; energy above the lowest (eV)
1: C1-N2-C3-C4 -80°; 0.000
2: C1-N2-C3-C4 -81°; 0.001
3: C1-N2-C3-C4 -174°; 0.002
4: C1-N2-C3-C4 -174°; 0.003
5: C1-N2-C3-C4 -80°; 0.007

CN[C@@H]1CC[C@@H](C)[C@]1(F)C#Cc1cccc2ccccc12

1: C1-N2-C3-C4 -151°; 0.000
2: C1-N2-C3-C4 -77°; 0.003
3: C1-N2-C3-C4 -154°; 0.050
4: C1-N2-C3-C4 -178°; 0.063
5: C1-N2-C3-C4 -177°; 0.074